Calculated bond dissociation enthalpy by substituent (gas phase, 298.15 K, from a machine-learned potential, ±0.5 kcal/mol)

substituent    molecule                     product                            bond dissociation enthalpy (kcal/mol)
methyl         Cc1cccc(C(=O)NCC#N)c1        Cc1cccc([C]=O)c1 + N#CC[NH]        95.9
vinyl          C=Cc1cccc(C(=O)NCC#N)c1      C=Cc1cccc([C]=O)c1 + N#CC[NH]      96.1
chloro         N#CCNC(=O)c1cccc(Cl)c1       N#CC[NH] + O=[C]c1cccc(Cl)c1       96.1
bromo          N#CCNC(=O)c1cccc(Br)c1       N#CC[NH] + O=[C]c1cccc(Br)c1       96.2
amino          N#CCNC(=O)c1cccc(N)c1        N#CC[NH] + Nc1cccc([C]=O)c1        96.2
dimethylamino  CN(C)c1cccc(C(=O)NCC#N)c1    CN(C)c1cccc([C]=O)c1 + N#CC[NH]    96.3
cyano          N#CCNC(=O)c1cccc(C#N)c1      N#CC[NH] + N#Cc1cccc([C]=O)c1      96.5
acetoxy        CC(=O)Oc1cccc(C(=O)NCC#N)c1  CC(=O)Oc1cccc([C]=O)c1 + N#CC[NH]  96.8

substituent      molecule              product                        bond dissociation enthalpy (kcal/mol)
isopropyl        CC(C)C1CCN(CO)CC1     CC(C)C1C[CH]N(CO)CC1 + [H]     91.1
cyano            N#CC1CCN(CO)CC1       N#CC1C[CH]N(CO)CC1 + [H]       91.6
aminomethyl      NCC1CCN(CO)CC1        NCC1C[CH]N(CO)CC1 + [H]        91.6
dimethylamino    CN(C)C1CCN(CO)CC1     CN(C)C1C[CH]N(CO)CC1 + [H]     91.8
methoxy          COC1CCN(CO)CC1        COC1C[CH]N(CO)CC1 + [H]        92.1
bromo            OCN1CCC(Br)CC1        OCN1[CH]CC(Br)CC1 + [H]        93.0
methylthio       CSC1CCN(CO)CC1        CSC1C[CH]N(CO)CC1 + [H]        93.0
trifluoromethyl  OCN1CCC(C(F)(F)F)CC1  OCN1[CH]CC(C(F)(F)F)CC1 + [H]  93.2

substituent     molecule                    product                           bond dissociation enthalpy (kcal/mol)
isopropenyl     C=C(C)C(Br)CS(C)(=O)=O      C=C(C)[CH]CS(C)(=O)=O + [Br]      55.6
acetamido       CC(=O)NC(Br)CS(C)(=O)=O     CC(=O)N[CH]CS(C)(=O)=O + [Br]     61.5
chloro          CS(=O)(=O)CC(Cl)Br          CS(=O)(=O)C[CH]Cl + [Br]          62.0
methylsulfonyl  CS(=O)(=O)CC(Br)S(C)(=O)=O  CS(=O)(=O)[CH]CS(C)(=O)=O + [Br]  63.7
chloromethyl    CS(=O)(=O)CC(Br)CCl         CS(=O)(=O)C[CH]CCl + [Br]         65.9
difluoromethyl  CS(=O)(=O)CC(Br)C(F)F       CS(=O)(=O)C[CH]C(F)F + [Br]       67.1
H               CS(=O)(=O)CCBr              [CH2]CS(C)(=O)=O + [Br]           68.4